## Conformers of N#CCC(=C=O)C[C@H]1CO1, computed (gas phase, atoms numbered as in the SMILES, hydrogens last, from a machine-learned potential, ±0.1 kcal/mol)

{"conformer": "1", "shape": "C2-C3-C4-C5 -116°; C3-C4-C7-C8 68°; C4-C7-C8-C9 -139°", "delta_e_kcal_per_mol": 0.00}
{"conformer": "2", "shape": "C2-C3-C4-C5 115°; C3-C4-C7-C8 -77°; C4-C7-C8-C9 -34°", "delta_e_kcal_per_mol": 0.17}
{"conformer": "3", "shape": "C2-C3-C4-C5 -109°; C3-C4-C7-C8 -70°; C4-C7-C8-C9 95°", "delta_e_kcal_per_mol": 1.12}